# Enthalpies of isomers, calculated (gas phase, 298.15 K, from a machine-learned potential, ±1 kJ/mol)

## C14H29N3O

isomer	relative enthalpy (kJ/mol)
CC(C)(C)[C@H]1C[C@H](N[C@@H]2C[C@@H](NO)C2)CCCN1	6
CC(C)(C)[C@H]1C[C@@H](N[C@@H]2C[C@@H](NO)C2)CCCN1	3
CC(C)(C)[C@H]1C[C@@H](N[C@@H]2C[C@H](NO)C2)CCCN1	1
CC(C)(C)[C@H]1C[C@H](N[C@@H]2C[C@H](NO)C2)CCCN1	0

## C4H6ClNOS

isomer	relative enthalpy (kJ/mol)
C[S@](=O)C[C@H](Cl)C#N	2
C[S@](=O)C[C@@H](Cl)C#N	0